## Reaction energies, calculated (gas phase, 298.15 K, machine-learned potential, ±0.6 kcal/mol)

reaction                                                           type                                                 reaction enthalpy (kcal/mol)  ΔG (kcal/mol)
CN(C)c1ncccn1 + ClCl ⇌ CN(C)c1nccc(Cl)n1 + Cl                      chlorination of the aromatic ring                    -31.8                         -31.5
CN(C)c1ncccn1 + ClCl ⇌ CN(CCl)c1ncccn1 + Cl                        chlorination of a saturated carbon                   -32.2                         -31.1
CN(C)c1ncccn1 + O[N+](=O)[O-] ⇌ CN(C)c1ncc([N+](=O)[O-])cn1 + O    nitration of the aromatic ring with nitric acid      -29.7                         -28.9
CN(C)c1ncccn1 + O[N+](=O)[O-] ⇌ CN(C)c1nccc([N+](=O)[O-])n1 + O    nitration of the aromatic ring with nitric acid      -28.8                         -27.8
CN(C)c1ncccn1 + ClCl ⇌ CN(C)c1ncc(Cl)cn1 + Cl                      chlorination of the aromatic ring                    -27.4                         -27.1
COCc1ncccn1 + ClCl ⇌ ClCOCc1ncccn1 + Cl                            chlorination of a saturated carbon                   -32.9                         -32.1
COCc1ncccn1 + O[N+](=O)[O-] ⇌ COCc1nccc([N+](=O)[O-])n1 + O        nitration of the aromatic ring with nitric acid      -26.8                         -25.4
COCc1ncccn1 + ClCl ⇌ COC(Cl)c1ncccn1 + Cl                          chlorination of a saturated carbon                   -32.3                         -31.6
COCc1ncccn1 + ClCl ⇌ COCc1ncc(Cl)cn1 + Cl                          chlorination of the aromatic ring                    -27.9                         -27.3
COCc1ncccn1 + C ⇌ COC + Cc1ncccn1                                  exchange of groups with methane                      1.5                           -0.6
COCc1ncccn1 + O[N+](=O)[O-] ⇌ COCc1ncc([N+](=O)[O-])cn1 + O        nitration of the aromatic ring with nitric acid      -26.0                         -24.8
COCc1ncccn1 + ClCl ⇌ COCc1nccc(Cl)n1 + Cl                          chlorination of the aromatic ring                    -30.8                         -30.2
COc1ccnc(N)n1 + O[N+](=O)[O-] ⇌ COc1nc(N)ncc1[N+](=O)[O-] + O      nitration of the aromatic ring with nitric acid      -24.3                         -23.6
COc1ccnc(N)n1 + ClCl ⇌ COc1cc(Cl)nc(N)n1 + Cl                      chlorination of the aromatic ring                    -31.0                         -30.6
COc1ccnc(N)n1 + O[N+](=O)[O-] ⇌ COc1cc([N+](=O)[O-])nc(N)n1 + O    nitration of the aromatic ring with nitric acid      -28.0                         -26.8
COc1ccnc(N)n1 + ClCl ⇌ COc1nc(N)ncc1Cl + Cl                        chlorination of the aromatic ring                    -25.9                         -25.4
COc1ccnc(N)n1 + ClCl ⇌ Nc1nccc(OCCl)n1 + Cl                        chlorination of a saturated carbon                   -29.1                         -28.6
COc1ccncn1 + O[N+](=O)[O-] ⇌ COc1ncncc1[N+](=O)[O-] + O            nitration of the aromatic ring with nitric acid      -22.0                         -20.8
COc1ccncn1 + ClCl ⇌ ClCOc1ccncn1 + Cl                              chlorination of a saturated carbon                   -28.6                         -28.1
COc1ccncn1 + O[N+](=O)[O-] ⇌ COc1cc([N+](=O)[O-])ncn1 + O          nitration of the aromatic ring with nitric acid      -26.7                         -25.4
COc1ccncn1 + ClCl ⇌ COc1cc(Cl)ncn1 + Cl                            chlorination of the aromatic ring                    -30.4                         -29.9
COc1ccncn1 + ClCl ⇌ COc1ccnc(Cl)n1 + Cl                            chlorination of the aromatic ring                    -30.1                         -29.6
COc1ncccn1 + ClCl ⇌ COc1nccc(Cl)n1 + Cl                            chlorination of the aromatic ring                    -30.9                         -30.4
COc1ncccn1 + ClCl ⇌ COc1ncc(Cl)cn1 + Cl                            chlorination of the aromatic ring                    -26.9                         -26.5
COc1ncccn1 + O[N+](=O)[O-] ⇌ COc1nccc([N+](=O)[O-])n1 + O          nitration of the aromatic ring with nitric acid      -27.2                         -25.9
COc1ncccn1 + O[N+](=O)[O-] ⇌ COc1ncc([N+](=O)[O-])cn1 + O          nitration of the aromatic ring with nitric acid      -27.2                         -26.0
COc1ncccn1 + ClCl ⇌ ClCOc1ncccn1 + Cl                              chlorination of a saturated carbon                   -29.0                         -28.5
CP(C)c1ccncn1 + ClCl ⇌ CP(C)c1ccnc(Cl)n1 + Cl                      chlorination of the aromatic ring                    -30.2                         -29.6
CP(C)c1ccncn1 + ClCl ⇌ CP(CCl)c1ccncn1 + Cl                        chlorination of a saturated carbon                   -27.3                         -26.5
CP(C)c1ccncn1 + O[N+](=O)[O-] ⇌ CP(C)c1cc([N+](=O)[O-])ncn1 + O    nitration of the aromatic ring with nitric acid      -26.5                         -25.1
CP(C)c1ccncn1 + O[N+](=O)[O-] ⇌ CP(C)c1ncncc1[N+](=O)[O-] + O      nitration of the aromatic ring with nitric acid      -25.2                         -23.3
CP(C)c1ccncn1 + ClCl ⇌ CP(C)c1cc(Cl)ncn1 + Cl                      chlorination of the aromatic ring                    -30.8                         -30.2
CP(C)c1ncccn1 + ClCl ⇌ CP(CCl)c1ncccn1 + Cl                        chlorination of a saturated carbon                   -27.3                         -26.4
CP(C)c1ncccn1 + O[N+](=O)[O-] ⇌ CP(C)c1nccc([N+](=O)[O-])n1 + O    nitration of the aromatic ring with nitric acid      -27.4                         -25.9
CP(C)c1ncccn1 + ClCl ⇌ CP(C)c1ncc(Cl)cn1 + Cl                      chlorination of the aromatic ring                    -27.6                         -27.2
CP(C)c1ncccn1 + ClCl ⇌ CP(C)c1nccc(Cl)n1 + Cl                      chlorination of the aromatic ring                    -31.1                         -30.5
CP(C)c1ncccn1 + O[N+](=O)[O-] ⇌ CP(C)c1ncc([N+](=O)[O-])cn1 + O    nitration of the aromatic ring with nitric acid      -26.8                         -25.6
CS(=O)c1ccncn1 + ClCl ⇌ CS(=O)c1ccnc(Cl)n1 + Cl                    chlorination of the aromatic ring                    -29.3                         -28.7
CS(=O)c1ccncn1 + O[N+](=O)[O-] ⇌ CS(=O)c1ncncc1[N+](=O)[O-] + O    nitration of the aromatic ring with nitric acid      -17.5                         -16.1
CS(=O)c1ccncn1 + ClCl ⇌ CS(=O)c1ncncc1Cl + Cl                      chlorination of the aromatic ring                    -21.3                         -20.8
CS(=O)c1ccncn1 + O[N+](=O)[O-] ⇌ CS(=O)c1cc([N+](=O)[O-])ncn1 + O  nitration of the aromatic ring with nitric acid      -24.8                         -23.5
CS(=O)c1ccncn1 + ClCl ⇌ O=S(CCl)c1ccncn1 + Cl                      chlorination of a saturated carbon                   -24.3                         -23.7
CS(=O)c1ncccn1 + O[N+](=O)[O-] ⇌ CS(=O)c1nccc([N+](=O)[O-])n1 + O  nitration of the aromatic ring with nitric acid      -25.4                         -24.1
CS(=O)c1ncccn1 + ClCl ⇌ O=S(CCl)c1ncccn1 + Cl                      chlorination of a saturated carbon                   -24.6                         -24.0
CS(=O)c1ncccn1 + ClCl ⇌ CS(=O)c1ncc(Cl)cn1 + Cl                    chlorination of the aromatic ring                    -26.9                         -26.5
CS(=O)c1ncccn1 + ClCl ⇌ CS(=O)c1nccc(Cl)n1 + Cl                    chlorination of the aromatic ring                    -30.2                         -29.6
CS(=O)c1ncccn1 + O[N+](=O)[O-] ⇌ CS(=O)c1ncc([N+](=O)[O-])cn1 + O  nitration of the aromatic ring with nitric acid      -24.8                         -23.6
CSc1nccc(F)n1 + ClCl ⇌ CSc1nc(F)cc(Cl)n1 + Cl                      chlorination of the aromatic ring                    -30.0                         -29.5
CSc1nccc(F)n1 + O[N+](=O)[O-] ⇌ CSc1nc(F)cc([N+](=O)[O-])n1 + O    nitration of the aromatic ring with nitric acid      -25.8                         -24.4
CSc1nccc(F)n1 + ClCl ⇌ CSc1ncc(Cl)c(F)n1 + Cl                      chlorination of the aromatic ring                    -24.8                         -24.3
CSc1nccc(F)n1 + OO ⇌ CS(=O)c1nccc(F)n1 + O                         oxidation of the sulfur atom with hydrogen peroxide  -42.3                         -41.0
CSc1nccc(F)n1 + ClCl ⇌ Fc1ccnc(SCCl)n1 + Cl                        chlorination of a saturated carbon                   -25.4                         -24.7
CSc1nccc(F)n1 + O[N+](=O)[O-] ⇌ CSc1ncc([N+](=O)[O-])c(F)n1 + O    nitration of the aromatic ring with nitric acid      -20.8                         -19.5
CSc1ncccn1 + OO ⇌ CS(=O)c1ncccn1 + O                               oxidation of the sulfur atom with hydrogen peroxide  -43.1                         -41.9
CSc1ncccn1 + O[N+](=O)[O-] ⇌ CSc1nccc([N+](=O)[O-])n1 + O          nitration of the aromatic ring with nitric acid      -27.2                         -25.9
CSc1ncccn1 + ClCl ⇌ CSc1ncc(Cl)cn1 + Cl                            chlorination of the aromatic ring                    -27.2                         -26.8
CSc1ncccn1 + ClCl ⇌ ClCSc1ncccn1 + Cl                              chlorination of a saturated carbon                   -25.9                         -25.3
CSc1ncccn1 + O[N+](=O)[O-] ⇌ CSc1ncc([N+](=O)[O-])cn1 + O          nitration of the aromatic ring with nitric acid      -27.0                         -25.7
CSc1ncccn1 + ClCl ⇌ CSc1nccc(Cl)n1 + Cl                            chlorination of the aromatic ring                    -30.9                         -30.4